Computed conformers (isolated molecules, atoms numbered as in the SMILES, hydrogens last, ±0.1 kcal/mol)

CC(C)(C/C=N/O)[C@@]1(Cl)CCOC1:

conformer,shape,relative energy (kcal/mol)
1,C1-C2-C4-C5 72°; C2-C4-C5-N6 -95°; C5-N6-O7-H23 178°; C1-C2-C8-Cl9 -167°,0.00
2,C1-C2-C4-C5 67°; C2-C4-C5-N6 -111°; C5-N6-O7-H23 178°; C1-C2-C8-Cl9 -172°,0.09
3,C1-C2-C4-C5 -59°; C2-C4-C5-N6 111°; C5-N6-O7-H23 -179°; C1-C2-C8-Cl9 -176°,0.28
4,C1-C2-C4-C5 170°; C2-C4-C5-N6 93°; C5-N6-O7-H23 -178°; C1-C2-C8-Cl9 -71°,0.43
5,C1-C2-C4-C5 73°; C2-C4-C5-N6 119°; C5-N6-O7-H23 -179°; C1-C2-C8-Cl9 -53°,0.81

CC(C)(C/C=N\O)[C@@]1(Cl)CCOC1:

conformer,shape,relative energy (kcal/mol)
1,C1-C2-C4-C5 66°; C2-C4-C5-N6 -103°; C5-N6-O7-H23 -178°; C1-C2-C8-Cl9 -172°,0.00
2,C1-C2-C4-C5 -173°; C2-C4-C5-N6 -99°; C5-N6-O7-H23 -177°; C1-C2-C8-Cl9 73°,0.14
3,C1-C2-C4-C5 58°; C2-C4-C5-N6 103°; C5-N6-O7-H23 178°; C1-C2-C8-Cl9 63°,0.20
4,C1-C2-C4-C5 -54°; C2-C4-C5-N6 -101°; C5-N6-O7-H23 -178°; C1-C2-C8-Cl9 -173°,0.62
5,C1-C2-C4-C5 74°; C2-C4-C5-N6 103°; C5-N6-O7-H23 178°; C1-C2-C8-Cl9 -54°,0.68

C=C/C=C(\C(=O)C(F)(F)F)S(C)(=O)=O:

conformer,shape,relative energy (kcal/mol)
1,C1-C2-C3-C4 179°; C3-C4-C5-O6 134°; C4-C5-C7-F8 -17°; C3-C4-S11-C12 -110°,0.00
2,C1-C2-C3-C4 180°; C3-C4-C5-O6 38°; C4-C5-C7-F8 131°; C3-C4-S11-C12 86°,1.46
3,C1-C2-C3-C4 -40°; C3-C4-C5-O6 123°; C4-C5-C7-F8 124°; C3-C4-S11-C12 -110°,2.33
4,C1-C2-C3-C4 42°; C3-C4-C5-O6 82°; C4-C5-C7-F8 129°; C3-C4-S11-C12 -106°,4.63

COC(=O)NC(=S)NC=O:

conformer,shape,relative energy (kcal/mol)
1,C1-O2-C3-O4 0°; O2-C3-N5-C6 179°; C3-N5-C6-S7 -179°; N5-C6-N8-C9 -180°; C6-N8-C9-O10 180°; hydrogen bond N8-H···O4 1.88 Å,0.00
2,C1-O2-C3-O4 0°; O2-C3-N5-C6 -1°; C3-N5-C6-S7 -180°; N5-C6-N8-C9 -180°; C6-N8-C9-O10 180°,4.06
3,C1-O2-C3-O4 0°; O2-C3-N5-C6 -180°; C3-N5-C6-S7 0°; N5-C6-N8-C9 0°; C6-N8-C9-O10 0°; hydrogen bond N5-H···O10 1.84 Å,4.99
4,C1-O2-C3-O4 0°; O2-C3-N5-C6 180°; C3-N5-C6-S7 -180°; N5-C6-N8-C9 -180°; C6-N8-C9-O10 0°; hydrogen bond N8-H···O4 1.84 Å,5.47
5,C1-O2-C3-O4 0°; O2-C3-N5-C6 0°; C3-N5-C6-S7 0°; N5-C6-N8-C9 0°; C6-N8-C9-O10 0°; hydrogen bond N5-H···O10 1.84 Å,6.14

O[C@@H]([C@@H]1CO1)[C@@H](O)Cc1ccc(C(F)(F)F)cc1:

conformer,shape,relative energy (kcal/mol)
1,H19-O1-C2-C3 38°; O1-C2-C3-C4 34°; O1-C2-C6-O7 -56°; C2-C6-O7-H25 49°; C2-C6-C8-C9 64°; hydrogen bond O1-H···O5 2.15 Å; hydrogen bond O7-H···O1 2.24 Å,0.00
2,H19-O1-C2-C3 -84°; O1-C2-C3-C4 167°; O1-C2-C6-O7 -52°; C2-C6-O7-H25 -68°; C2-C6-C8-C9 175°; hydrogen bond O1-H···O7 2.18 Å; hydrogen bond O7-H···O5 2.02 Å,0.73
3,H19-O1-C2-C3 37°; O1-C2-C3-C4 38°; O1-C2-C6-O7 53°; C2-C6-O7-H25 -44°; C2-C6-C8-C9 72°; hydrogen bond O1-H···O5 2.09 Å; hydrogen bond O7-H···O1 2.12 Å,0.84
4,H19-O1-C2-C3 43°; O1-C2-C3-C4 34°; O1-C2-C6-O7 54°; C2-C6-O7-H25 -48°; C2-C6-C8-C9 175°; hydrogen bond O1-H···O5 2.18 Å; hydrogen bond O7-H···O1 2.18 Å,1.05
5,H19-O1-C2-C3 46°; O1-C2-C3-C4 29°; O1-C2-C6-O7 176°; C2-C6-O7-H25 -176°; C2-C6-C8-C9 175°; hydrogen bond O1-H···O5 2.23 Å,1.17

O[C@@H]([C@H](O)Cc1ccc(C(F)(F)F)cc1)[C@@H]1CO1:

conformer,shape,relative energy (kcal/mol)
1,H19-O1-C2-C3 -35°; O1-C2-C3-O4 51°; C2-C3-O4-H22 53°; C2-C3-C5-C6 -64°; C3-C5-C6-C7 -79°; hydrogen bond O1-H···O4 2.16 Å; hydrogen bond O4-H···O18 2.03 Å,0.00
2,H19-O1-C2-C3 -34°; O1-C2-C3-O4 50°; C2-C3-O4-H22 56°; C2-C3-C5-C6 -173°; C3-C5-C6-C7 101°; hydrogen bond O1-H···O4 2.14 Å; hydrogen bond O4-H···O18 2.06 Å,1.10
3,H19-O1-C2-C3 -169°; O1-C2-C3-O4 58°; C2-C3-O4-H22 -49°; C2-C3-C5-C6 -63°; C3-C5-C6-C7 100°; hydrogen bond O4-H···O1 2.25 Å,1.13
4,H19-O1-C2-C3 -90°; O1-C2-C3-O4 -173°; C2-C3-O4-H22 177°; C2-C3-C5-C6 -178°; C3-C5-C6-C7 82°; hydrogen bond O1-H···O18 2.11 Å,1.40
5,H19-O1-C2-C3 -175°; O1-C2-C3-O4 -50°; C2-C3-O4-H22 43°; C2-C3-C5-C6 -67°; C3-C5-C6-C7 121°; hydrogen bond O4-H···O1 2.09 Å,1.76